**Acidities (calculated, gas phase, 298.15 K, ±1.8 kJ/mol)**

O=CC(F)CO:

| ion formed | atom | deprotonation enthalpy (kJ/mol) |
| --- | --- | --- |
| O=C[C-](F)CO | C | 1474 |
| O=CC(F)C[O-] | O | 1510 |

C#CC1CC(F)OC1=O:

| ion formed | atom | deprotonation enthalpy (kJ/mol) |
| --- | --- | --- |
| C#C[C-]1CC(F)OC1=O | C | 1433 |
| [C-]#CC1CC(F)OC1=O | C | 1534 |

FC(F)CC(=S)S:

| ion formed | atom | deprotonation enthalpy (kJ/mol) |
| --- | --- | --- |
| FC(F)CC(=S)[S-] | S | 1343 |

CNC(=O)CF:

| ion formed | atom | deprotonation enthalpy (kJ/mol) |
| --- | --- | --- |
| C[N-]C(=O)CF | N | 1500 |
| CNC(=O)[CH-]F | C | 1581 |

N#CCC(=S)OCF:

| ion formed | atom | deprotonation enthalpy (kJ/mol) |
| --- | --- | --- |
| N#C[CH-]C(=S)OCF | C | 1347 |

COC(=O)CCC(=O)O:

| ion formed | atom | deprotonation enthalpy (kJ/mol) |
| --- | --- | --- |
| COC(=O)CCC(=O)[O-] | O | 1431 |
| COC(=O)[CH-]CC(=O)O | C | 1470 |
| COC(=O)C[CH-]C(=O)O | C | 1531 |

N#CCC1CCO1:

| ion formed | atom | deprotonation enthalpy (kJ/mol) |
| --- | --- | --- |
| N#C[CH-]C1CCO1 | C | 1513 |

O=C(O)N1CCN=N1:

| ion formed | atom | deprotonation enthalpy (kJ/mol) |
| --- | --- | --- |
| O=C([O-])N1CCN=N1 | O | 1397 |

O[SiH2]OCS:

| ion formed | atom | deprotonation enthalpy (kJ/mol) |
| --- | --- | --- |
| O[SiH2]OC[S-] | S | 1403 |
| [O-][SiH2]OCS | O | 1442 |